**Electron affinities of radicals, calculated (gas phase, 298.15 K, ±0.6 kcal/mol)**

radical: anion, electron affinity (kcal/mol)
COC(=O)N1CC([N+](=O)[O-])[CH]C1=O: COC(=O)N1CC([N+](=O)[O-])[CH-]C1=O, 66.7
C=COC(C=CC([O])=O)CC: C=COC(C=CC(=O)[O-])CC, 85.1
CSC1=CC(c2ccc(Cl)cc2)=N[N]1: CSc1cc(-c2ccc(Cl)cc2)n[n-]1, 70.0
[C]#CC1CC(F)C(OCc2ccc3ncoc3c2)CCO1: [C-]#CC1CC(F)C(OCc2ccc3ncoc3c2)CCO1, 80.1
CC(C)(CC(F)F)C([NH])C(F)(F)c1nc[nH]c1C=NO: CC(C)(CC(F)F)C([NH-])C(F)(F)c1nc[nH]c1C=NO, 38.9
CC(C)(CC(F)F)C(N)C(F)(F)C1=C(C=NO)[N]C=N1: CC(C)(CC(F)F)C(N)C(F)(F)c1nc[n-]c1C=NO, 83.3
CC(C)(C[NH])CCc1ccccc1: CC(C)(C[NH-])CCc1ccccc1, 25.8
CN(C)c1cccc(S(=O)(=O)[N]CC=O)c1: CN(C)c1cccc(S(=O)(=O)[N-]CC=O)c1, 79.8
CN(C)c1cccc(S(=O)(=O)N[CH]C=O)c1: CN(C)c1cccc(S(=O)(=O)N[CH-]C=O)c1, 55.4
[C]#Cc1csc(CN)n1: [C-]#Cc1csc(CN)n1, 74.5
C#Cc1csc(C[NH])n1: C#Cc1csc(C[NH-])n1, 35.6
[CH2]S(=O)(=O)C1CCC(=O)C(Cc2ccccc2)C1: [CH2-]S(=O)(=O)C1CCC(=O)C(Cc2ccccc2)C1, 58.2
CS(=O)(=O)[C]1CCC(=O)C(Cc2ccccc2)C1: CS(=O)(=O)[C-]1CCC(=O)C(Cc2ccccc2)C1, 51.7
CS(=O)(=O)C1C[CH]C(=O)C(Cc2ccccc2)C1: CS(=O)(=O)C1C[CH-]C(=O)C(Cc2ccccc2)C1, 50.9
CS(=O)(=O)C1CCC(=O)[C](Cc2ccccc2)C1: CS(=O)(=O)C1CCC(=O)[C-](Cc2ccccc2)C1, 52.0
O=[N+]([O-])c1ncccc1[S]: O=[N+]([O-])c1ncccc1[S-], 73.5
c1cc(C[N]C23CCCNC2CCN3)ccn1: c1cc(C[N-]C23CCCNC2CCN3)ccn1, 37.2
c1cc(CNC23CCC[N]C2CCN3)ccn1: c1cc(CNC23CCC[N-]C2CCN3)ccn1, 32.9
c1cc(CNC23CCCNC2CC[N]3)ccn1: c1cc(CNC23CCCNC2CC[N-]3)ccn1, 34.4
COc1cccc(N(C)C)c1[NH]: COc1cccc(N(C)C)c1[NH-], 36.8